## Calculated conformers of O=Cc1cccc(OCC(=O)O)c1 (isolated molecules, atoms numbered as in the SMILES, hydrogens last, machine-learned potential, ±0.4 kJ/mol)

| conformer | shape | energy above the lowest (kJ/mol) |
| --- | --- | --- |
| 1 | O1-C2-C3-C4 179°; C6-C7-O8-C9 179°; C7-O8-C9-C10 -74°; O8-C9-C10-O11 -4°; C9-C10-O12-H20 179° | 0.00 |
| 2 | O1-C2-C3-C4 180°; C6-C7-O8-C9 179°; C7-O8-C9-C10 -180°; O8-C9-C10-O11 -180°; C9-C10-O12-H20 0° | 4.26 |
| 3 | O1-C2-C3-C4 -1°; C6-C7-O8-C9 2°; C7-O8-C9-C10 -75°; O8-C9-C10-O11 -2°; C9-C10-O12-H20 178° | 4.36 |